Isomers (calculated, gas phase, 298.15 K, ±0.011 eV)

C3H7O3P

{"isomer": "CC(=O)OC[P@H]O", "delta_h_relative_to_the_lowest_isomer_listed_ev": 0.000}
{"isomer": "CO[P@H]CC(=O)O", "delta_h_relative_to_the_lowest_isomer_listed_ev": 0.199}

C13H26FN2P

{"isomer": "CP(C)[C@]12CC[C@H](F)CN[C@H]1CCCCNC2", "delta_h_relative_to_the_lowest_isomer_listed_ev": 0.377}
{"isomer": "CP(C)[C@]12CC[C@@H](F)CN[C@@H]1CCCCNC2", "delta_h_relative_to_the_lowest_isomer_listed_ev": 0.000}
{"isomer": "CP(C)[C@]12CC[C@@H](F)CN[C@H]1CCCCNC2", "delta_h_relative_to_the_lowest_isomer_listed_ev": 0.174}
{"isomer": "CP(C)[C@]12CC[C@H](F)CN[C@@H]1CCCCNC2", "delta_h_relative_to_the_lowest_isomer_listed_ev": 0.109}

C6H13OPS

{"isomer": "CS[C@H](O)/C=C/P(C)C", "delta_h_relative_to_the_lowest_isomer_listed_ev": 0.000}
{"isomer": "CS[C@H](O)/C=C\\P(C)C", "delta_h_relative_to_the_lowest_isomer_listed_ev": 0.026}

C12H15BrO

{"isomer": "Br[C@H]1CCC[C@@H](Cc2ccccc2)O1", "delta_h_relative_to_the_lowest_isomer_listed_ev": 0.152}
{"isomer": "Br[C@H]1CCC[C@H](Cc2ccccc2)O1", "delta_h_relative_to_the_lowest_isomer_listed_ev": 0.000}